**Computed conformers (isolated molecules, atoms numbered as in the SMILES, hydrogens last, ±0.4 kJ/mol)**

COc1cc(C#N)nc(C(F)(F)F)n1

| conformer | shape | energy above the lowest (kJ/mol) |
| --- | --- | --- |
| 1 | C1-O2-C3-C4 180°; N8-C9-C10-F11 -39° | 0.00 |
| 2 | C1-O2-C3-C4 1°; N8-C9-C10-F11 -26° | 17.98 |

COc1cc(C(C)C)nc(OC(C)=O)n1

| conformer | shape | energy above the lowest (kJ/mol) |
| --- | --- | --- |
| 1 | C1-O2-C3-C4 179°; C4-C5-C6-C7 -120°; N9-C10-O11-C12 -91°; C10-O11-C12-C13 179° | 0.00 |
| 2 | C1-O2-C3-C4 179°; C4-C5-C6-C7 -113°; N9-C10-O11-C12 -88°; C10-O11-C12-C13 179° | 0.14 |
| 3 | C1-O2-C3-C4 179°; C4-C5-C6-C7 -11°; N9-C10-O11-C12 -94°; C10-O11-C12-C13 -179° | 2.08 |
| 4 | C1-O2-C3-C4 180°; C4-C5-C6-C7 -119°; N9-C10-O11-C12 31°; C10-O11-C12-C13 37° | 11.90 |
| 5 | C1-O2-C3-C4 -179°; C4-C5-C6-C7 117°; N9-C10-O11-C12 -133°; C10-O11-C12-C13 26° | 15.37 |

COc1cc(C(N)=O)nc(OC)n1

| conformer | shape | energy above the lowest (kJ/mol) |
| --- | --- | --- |
| 1 | C1-O2-C3-C4 180°; C4-C5-C6-N7 -180°; C5-C6-N7-H18 -1°; N9-C10-O11-C12 0° | 0.00 |
| 2 | C1-O2-C3-C4 180°; C4-C5-C6-N7 -179°; C5-C6-N7-H18 -179°; N9-C10-O11-C12 -180° | 1.04 |
| 3 | C1-O2-C3-C4 0°; C4-C5-C6-N7 -180°; C5-C6-N7-H18 -1°; N9-C10-O11-C12 180° | 10.21 |

COc1cc(Cc2ccccc2)nc(F)n1

| conformer | shape | energy above the lowest (kJ/mol) |
| --- | --- | --- |
| 1 | C1-O2-C3-C4 -180°; C4-C5-C6-C7 0°; C5-C6-C7-C8 90° | 0.00 |
| 2 | C1-O2-C3-C4 180°; C4-C5-C6-C7 -100°; C5-C6-C7-C8 -76° | 1.82 |
| 3 | C1-O2-C3-C4 179°; C4-C5-C6-C7 -95°; C5-C6-C7-C8 109° | 1.86 |
| 4 | C1-O2-C3-C4 -180°; C4-C5-C6-C7 104°; C5-C6-C7-C8 79° | 1.93 |

COc1cc(F)nc(N)n1

| conformer | shape | energy above the lowest (kJ/mol) |
| --- | --- | --- |
| 1 | C1-O2-C3-C4 180°; N7-C8-N9-H15 165° | 0.00 |
| 2 | C1-O2-C3-C4 0°; N7-C8-N9-H15 -167° | 12.76 |

COc1cc(S(C)(=O)=O)nc(OC(C)=O)n1

| conformer | shape | energy above the lowest (kJ/mol) |
| --- | --- | --- |
| 1 | C1-O2-C3-C4 180°; C4-C5-S6-C7 -131°; N10-C11-O12-C13 -71°; C11-O12-C13-C14 173° | 0.00 |
| 2 | C1-O2-C3-C4 179°; C4-C5-S6-C7 -134°; N10-C11-O12-C13 -98°; C11-O12-C13-C14 -179° | 0.20 |
| 3 | C1-O2-C3-C4 178°; C4-C5-S6-C7 134°; N10-C11-O12-C13 -112°; C11-O12-C13-C14 -177° | 2.49 |